**Isomers (computed, isolated molecules, 298.15 K)**

C14H18N2OS2 (±0.3 kcal/mol)

isomer,ΔH relative to the lowest isomer listed (kcal/mol)
O=C(c1cnsc1)[C@H]1CC[C@]23CCS[C@H]2NCC[C@H]13,0.0
O=C(c1cnsc1)[C@H]1CC[C@]23CCS[C@H]2NCC[C@@H]13,3.5
O=C(c1cnsc1)[C@H]1CC[C@@]23CCS[C@H]2NCC[C@H]13,25.5
O=C(c1cnsc1)[C@H]1CC[C@]23CCS[C@@H]2NCC[C@@H]13,26.8

C11H14O (±0.2 kcal/mol)

isomer,ΔH relative to the lowest isomer listed (kcal/mol)
C[C@H]1CO[C@H](c2ccccc2)C1,0.0
C[C@H]1CO[C@@H](c2ccccc2)C1,0.0

C13H18N4O4S (±0.3 kcal/mol)

isomer,ΔH relative to the lowest isomer listed (kcal/mol)
NS(=O)(=O)[C@H]1CCC[C@H](Oc2ccc3[nH]nnc3c2)[C@H]1CO,0.0
NS(=O)(=O)[C@H]1CCC[C@@H](Oc2ccc3[nH]nnc3c2)[C@@H]1CO,0.1
NS(=O)(=O)[C@H]1CCC[C@H](Oc2ccc3[nH]nnc3c2)[C@@H]1CO,2.3
NS(=O)(=O)[C@H]1CCC[C@@H](Oc2ccc3[nH]nnc3c2)[C@H]1CO,2.3

C10H13N5O (±0.7 kcal/mol)

isomer,ΔH relative to the lowest isomer listed (kcal/mol)
CC(C)Oc1cnc(N)c2nc(N)ncc12,0.0
O=C(Nc1ccncn1)N[C@]12CCN[C@H]1C2,22.6
Cc1cnc2cc(NCOCN)cnc2n1,26.5
NCc1cncnc1CCCc1ncno1,41.8
CC(C)c1cc2[nH]nc(/C=N\O)c2nc1N,52.4
ON(CCCc1ncn[nH]1)c1ccncc1,56.8
CN(CNO)c1ccc2cnnc(N)c2c1,71.0
CN(C)c1cccc2nnc(N(C)O)nc12,82.6
Cc1cnnc([C@H](C)[C@H](C)c2nnon2)c1,90.7
O/N=C/[C@]12Cc3cnnnc3[C@H]1CCCN2,94.5
Cc1nnn(/C=C/c2ccon2)c1N(C)C,95.3

C11H9F2NO2 (±0.7 kcal/mol)

isomer,ΔH relative to the lowest isomer listed (kcal/mol)
O=C1NC(=O)[C@H](c2ccc(F)cc2)[C@H]1CF,0.0
N#Cc1ccc([C@H](CC(F)F)C(=O)O)cc1,5.7
N#Cc1ccc(C[C@H](C(=O)O)C(F)F)cc1,6.4
N#Cc1ccc(CC(=O)OCC(F)F)cc1,17.4
C#Cc1cc(O)cc(CC(N)=O)c1C(F)F,39.9
FC(F)[C@H](Oc1ccon1)c1ccccc1,61.9

C16H17NO (±0.3 kcal/mol)

isomer,ΔH relative to the lowest isomer listed (kcal/mol)
C=C(CO/C=C\C1CCC1)c1ccc(C#N)cc1,0.0
C=C(CO/C=C/C1CCC1)c1ccc(C#N)cc1,0.8

C12H14O2 (±0.6 kcal/mol)

isomer,ΔH relative to the lowest isomer listed (kcal/mol)
CC(=O)C/C=C(\O)Cc1ccccc1,0.0
C/C=C/C(=O)Cc1ccc(OC)cc1,15.4
C=C/C=C(\O)Cc1ccc(OC)cc1,24.6
COc1ccc(C=C=CCCO)cc1,41.8
OCCC=C=CCOc1ccccc1,44.7

C4H4F5NO (±0.5 kcal/mol)

isomer,ΔH relative to the lowest isomer listed (kcal/mol)
FC(F)[C@H]1N[C@@H]1OC(F)(F)F,0.0
O/N=C(\CC(F)F)C(F)(F)F,10.4
FC(F)[C@H]1C[N@]1OC(F)(F)F,32.5